Conformers, computed (isolated molecules, atoms numbered as in the SMILES, hydrogens last, ±0.1 kcal/mol)

Brc1ncccc1[C@H]1CO1

conformer: shape | relative energy (kcal/mol)
1: C6-C7-C8-C9 -72° | 0.00
2: C6-C7-C8-C9 32° | 3.05

C#CCc1cccnc1-c1ccc(OC)cc1

1: C2-C3-C4-C5 -81°; N8-C9-C10-C11 136°; C12-C13-O14-C15 0° | 0.00
2: C2-C3-C4-C5 -80°; N8-C9-C10-C11 136°; C12-C13-O14-C15 -180° | 0.07
3: C2-C3-C4-C5 25°; N8-C9-C10-C11 134°; C12-C13-O14-C15 -180° | 0.41
4: C2-C3-C4-C5 -26°; N8-C9-C10-C11 -135°; C12-C13-O14-C15 -1° | 0.45

C#CCc1cccnc1C(=C)C

1: C2-C3-C4-C5 -81°; N8-C9-C10-C11 132° | 0.00
2: C2-C3-C4-C5 -27°; N8-C9-C10-C11 -132° | 0.15
3: C2-C3-C4-C5 -113°; N8-C9-C10-C11 -118° | 0.99

C#CCc1cccnc1C(=O)OC

1: C2-C3-C4-C5 9°; N8-C9-C10-O11 161°; C9-C10-O12-C13 179° | 0.00
2: C2-C3-C4-C5 -114°; N8-C9-C10-O11 -137°; C9-C10-O12-C13 -179° | 0.97
3: C2-C3-C4-C5 125°; N8-C9-C10-O11 -46°; C9-C10-O12-C13 176° | 2.04
4: C2-C3-C4-C5 -12°; N8-C9-C10-O11 54°; C9-C10-O12-C13 -180° | 2.12

C#CCc1cccnc1C=O

1: C2-C3-C4-C5 0°; N8-C9-C10-O11 179° | 0.00
2: C2-C3-C4-C5 -97°; N8-C9-C10-O11 -178° | 1.80
3: C2-C3-C4-C5 0°; N8-C9-C10-O11 0° | 6.46
4: C2-C3-C4-C5 -107°; N8-C9-C10-O11 -7° | 6.54

C#CCc1ncccc1-c1ccc(C#N)cc1

1: C2-C3-C4-N5 -85°; C8-C9-C10-C11 127° | 0.00
2: C2-C3-C4-N5 -124°; C8-C9-C10-C11 58° | 0.74